Calculated geometry (gas phase, Å, at the energy minimum)

CP(C)[C@@H]1C(=O)OC[C@H]1C(=O)O, C7H11O4P:

Rotational constants (GHz): 1.024, 0.747, 0.489

23
C7H11O4P
H -0.504 -3.281 0.381
C -0.047 0.458 0.452
P -1.006 -1.020 1.041
H -0.490 -2.222 -1.021
C -0.179 -2.305 0.021
H 0.927 -1.394 2.505
C -0.265 0.785 -1.017
C 0.797 0.242 -1.935
O 1.870 -0.183 -1.600
O 0.412 0.337 -3.223
H 1.020 0.318 0.652
C -0.249 2.325 -1.033
H -0.529 -2.236 3.071
O -0.666 2.727 0.271
C -0.153 -1.311 2.635
H 1.150 0.015 -3.757
H 0.756 2.710 -1.212
O -0.704 1.867 2.333
C -0.499 1.717 1.165
H 0.908 -2.245 0.074
H -0.374 -0.488 3.312
H -0.936 2.750 -1.756
H -1.239 0.434 -1.361

CP(C)[C@@H]1C(=O)OC[C@H]1[C@@H]1CO1, C8H13O3P:

Rotational constants (GHz): 1.478, 0.559, 0.525

25
C8H13O3P
H -3.416 -0.847 -1.125
C 0.455 1.221 0.009
H 1.188 -0.594 -0.986
P -1.108 -0.476 -1.667
H 0.204 1.840 2.093
O 0.228 -2.181 0.992
C 1.917 1.576 0.133
C -2.562 -0.503 -0.541
H -2.793 0.500 -0.187
H -1.804 -2.593 -2.565
C -0.946 -2.275 -1.972
O 2.259 2.639 1.016
C 0.302 -0.226 -0.466
C -0.270 1.202 1.353
H 2.449 1.605 -0.813
H 3.768 1.158 1.252
H -0.046 -2.468 -2.553
H -0.905 -2.849 -1.047
C 0.128 -0.999 0.818
O -0.212 -0.154 1.823
H -1.316 1.485 1.254
H -2.431 -1.172 0.311
H 2.223 0.867 2.202
H -0.016 1.931 -0.673
C 2.701 1.312 1.338

CP(C)[C@@H]1C(=O)OC[C@@H]1CC(=O)O, C8H13O4P:

Rotational constants (GHz): 1.004, 0.544, 0.448

26
C8H13O4P
C 1.876 -0.680 1.955
H 1.232 2.093 -2.830
H 3.447 -0.131 2.797
H 0.027 -0.846 2.954
C -1.834 -0.955 0.884
H -0.110 -2.231 0.907
C -1.013 1.986 -0.819
C 0.027 -0.703 -0.575
O 2.505 0.064 2.882
C -0.320 -1.162 0.847
O -1.410 -1.037 -2.521
H -2.098 0.044 1.235
H -2.356 -1.692 1.489
H 0.185 0.684 -3.141
H -0.789 3.011 -1.112
C -1.247 -0.970 -1.336
H -1.480 2.022 0.165
P 0.584 1.076 -0.749
H 0.841 -1.286 -1.003
C 0.387 -0.467 1.994
H 1.890 0.462 -2.693
O 2.455 -1.428 1.212
H 0.204 0.608 1.996
O -2.286 -1.097 -0.467
H -1.715 1.563 -1.539
C 1.000 1.070 -2.532

CP(C)[C@@H]1C(=O)OC[C@H]1CC(=O)O, C8H13O4P:

Rotational constants (GHz): 0.899, 0.550, 0.423

26
C8H13O4P
O 0.142 2.084 -3.305
H -0.490 -3.566 -0.134
C -0.930 0.828 0.009
H -1.477 2.482 -1.278
H 2.251 -2.090 0.866
C -0.261 1.181 -2.392
C 0.875 0.969 1.551
C 0.320 0.071 0.468
O -0.095 1.812 1.987
O -0.331 0.002 -2.627
H -1.176 -2.150 -0.934
H 0.568 -2.432 -1.004
H 1.460 -3.214 1.992
P -0.129 -1.590 1.196
O 1.985 0.986 2.002
H -1.932 0.882 1.940
C -0.617 1.836 -1.087
H 0.202 2.498 -0.798
H 1.069 -0.070 -0.311
C -1.328 1.530 1.307
H 0.332 1.592 -4.114
H -1.721 0.159 -0.328
C 1.537 -2.171 1.687
H 1.903 -1.588 2.529
H -1.840 2.476 1.153
C -0.318 -2.518 -0.375

CP(C)[C@@H]1C(=O)OC[C@H]1Cc1ccccc1, C13H17O2P:

Rotational constants (GHz): 0.716, 0.343, 0.296

33
C13H17O2P
H -0.664 1.405 -2.051
C 1.274 2.148 0.642
H -1.700 -3.737 -0.142
H 2.256 1.990 0.213
H 1.033 -0.032 -3.647
H -1.768 -2.594 1.210
H -0.844 -4.105 1.362
O -2.285 -1.997 -2.021
H 2.049 2.821 2.524
H -0.189 3.194 3.515
H 1.030 1.875 -2.068
C -1.133 -3.306 0.680
C 0.701 -0.164 -1.478
C 0.920 -1.620 1.554
H 1.746 -0.947 1.328
H -2.217 2.741 2.168
H 0.104 -1.042 1.992
H 1.519 -1.582 -2.920
C 0.280 1.310 -1.509
H 1.272 -2.351 2.282
H -1.017 -0.525 -0.144
H -2.005 1.907 -0.144
C -1.115 2.102 0.441
C -1.189 -1.513 -2.027
C -0.098 2.828 2.502
C 0.798 -0.766 -2.881
P 0.387 -2.512 0.038
C 1.160 2.617 1.945
C 0.139 1.881 -0.125
H 1.663 -0.247 -0.969
C -0.368 -1.055 -0.843
C -1.236 2.573 1.746
O -0.502 -1.296 -3.175

CP(C)[C@@H]1C(=O)OC[C@H]1[SiH3], C6H13O2PSi:

Rotational constants (GHz): 1.247, 0.808, 0.588

23
C6H13O2PSi
H 0.133 -1.486 -2.660
H 2.147 1.267 -0.760
H 0.622 1.187 1.194
H 0.772 -1.074 3.103
Si -0.437 -0.268 2.863
H 1.608 -2.444 -2.379
C 0.708 -2.037 -1.919
H -2.416 1.278 1.371
H -0.600 0.717 3.951
H 1.320 0.770 -2.257
H -1.101 -1.087 0.126
C -0.326 0.641 1.225
O -1.202 0.508 -2.231
H -1.626 -1.146 2.824
H 2.913 0.109 -1.836
H -1.260 2.625 1.404
H 0.118 -2.873 -1.546
O -1.572 1.778 -0.433
C 1.954 0.435 -1.437
P 1.215 -0.972 -0.517
C -1.457 1.639 0.993
C -0.423 -0.240 -0.029
C -1.090 0.671 -1.049